Electron affinities of radicals, calculated (isolated molecules, 298.15 K, from a machine-learned potential, ±0.5 kcal/mol):

radical	anion	electron affinity (kcal/mol)
[O]NC(=O)CC1CC1	O=C(CC1CC1)N[O-]	38.9
NCCC(=O)N[O]	NCCC(=O)N[O-]	41.0
O=C([CH]C1CC1)NO	O=C([CH-]C1CC1)NO	41.7
NC[CH]C(=O)NO	NC[CH-]C(=O)NO	46.9
[O]NC(=O)CCCO	O=C(CCCO)N[O-]	47.7
[O]NC(=O)CC(F)F	O=C(CC(F)F)N[O-]	47.9
NC(=O)CC(=O)N[O]	NC(=O)CC(=O)N[O-]	50.6
CS(=O)CC(=O)N[O]	CS(=O)CC(=O)N[O-]	51.3
N#CCC(=O)N[O]	N#CCC(=O)N[O-]	52.2
O=C([CH]CCO)NO	O=C([CH-]CCO)NO	53.0
[CH2]S(=O)CC(=O)NO	[CH2-]S(=O)CC(=O)NO	55.8
[O]NC(=O)CB(O)O	O=C(CB(O)O)N[O-]	55.9
O=C(CC1CC1)[N]O	O=C(CC1CC1)[N-]O	56.6
NCCC(=O)[N]O	NCCC(=O)[N-]O	58.8
CS(=O)[CH]C(=O)NO	CS(=O)[CH-]C(=O)NO	61.0
O=C([CH]B(O)O)NO	O=C([CH-]B(O)O)NO	61.6
O=C(CB(O)O)[N]O	O=C(CB(O)O)[N-]O	65.1
O=C(CC(F)F)[N]O	O=C(CC(F)F)[N-]O	65.3
N#C[CH]C(=O)NO	N#C[CH-]C(=O)NO	65.7
O=C([CH]C(F)F)NO	O=C([CH-]C(F)F)NO	66.7
NC(=O)[CH]C(=O)NO	NC(=O)[CH-]C(=O)NO	66.8
O=C(CCCO)[N]O	O=C(CCCO)[N-]O	66.8
NC(=O)CC(=O)[N]O	NC(=O)CC(=O)[N-]O	69.8
CS(=O)CC(=O)[N]O	CS(=O)CC(=O)[N-]O	70.8
N#CCC(=O)[N]O	N#CCC(=O)[N-]O	71.1
[NH]C(=O)CC(=O)NO	[NH-]C(=O)CC(=O)NO	86.9
[O]B(O)CC(=O)NO	O=C(CB([O-])O)NO	90.6